## Bonds broken and formed, calculated (isolated molecules, 298.15 K, bond dissociation enthalpies in kJ/mol, from a machine-learned potential, ±2 kJ/mol)

CN(C=NO)COc1cc(N)c2[nH]cnc2n1 + ClCl -> CN(C=NO)COc1cc(N)c2[nH]c(Cl)nc2n1 + Cl
Broken: C-H in CN(C=NO)COc1cc(N)c2[nH]cnc2n1 485.0, Cl-Cl in ClCl 242.0
Formed: C-Cl in CN(C=NO)COc1cc(N)c2[nH]c(Cl)nc2n1 411.0, H-Cl in Cl 431.1
ΔH = 727.0 - 842.1 = -115.1 kJ/mol

CN(C=O)C1CC1 + Cl -> O=CN(CCl)C1CC1 + [H][H]
Broken: C-H in CN(C=O)C1CC1 392.0, Cl-H in Cl 431.1
Formed: C-Cl in O=CN(CCl)C1CC1 328.6, H-H in [H][H] 435.4
ΔH = 823.1 - 764.0 = 59.1 kJ/mol